Computed enthalpies of isomers of C8H10O5 (gas phase, 298.15 K, ±0.2 kcal/mol):

isomer	relative enthalpy (kcal/mol)
CC(=O)O/C=C\[C@H](C=O)CC(=O)O	0.0
CC(=O)O/C=C/[C@H](C=O)CC(=O)O	0.4